Enthalpies of isomers, calculated (gas phase, 298.15 K)

**C5H4BrNO (±0.8 kJ/mol)**

isomer: enthalpy above the lowest of these (kJ/mol)
N#CCC(=O)/C=C\Br: 11.3
N#CCC(=O)/C=C/Br: 0.0

**C10H19BN4O7 (±1.3 kJ/mol)**

CCO[C@@](C)(CNO)[C@H](CO)c1nnoc1C(=O)NB(O)O: 0.0
CCO[C@@](C)(CNO)[C@@H](CO)c1nnoc1C(=O)NB(O)O: 13.3

**C3H7BFNO3 (±0.8 kJ/mol)**

O/N=C(/CCF)B(O)O: 3.0
O/N=C(\CCF)B(O)O: 0.0

**C8H14O2S (±0.9 kJ/mol)**

C=C[C@@H](CO)OC/C=C/SC: 4.2
C=C[C@@H](CO)OC/C=C\SC: 0.0

**C12H17N3O2S (±1.2 kJ/mol)**

O=S(=O)(c1ccncc1)[C@@H]1CC[C@H]2CNC[C@@H]2N1: 6.8
O=S(=O)(c1ccncc1)[C@@H]1CC[C@@H]2CNC[C@@H]2N1: 0.0
O=S(=O)(c1ccncc1)[C@@H]1CC[C@H]2CNC[C@H]2N1: 3.6
O=S(=O)(c1ccncc1)[C@@H]1CC[C@@H]2CNC[C@H]2N1: 8.6

**C11H9NO2 (±3 kJ/mol)**

CC(=O)c1ccc2c(C=O)c[nH]c2c1: 90.5
Nc1cccc2ccc(C(=O)O)cc12: 0.0

**C11H8F2N2O (±3 kJ/mol)**

N#Cc1ccc([C@@](O)(C#N)CC(F)F)cc1: 0.0
N#Cc1ccc(CC(=O)/N=C/C(F)F)cc1: 17.8

**C4H7NOSi (±1.4 kJ/mol)**

N#CCC(=O)C[SiH3]: 0.0
N#CCO/C=C/[SiH3]: 104.6
C#CC/C([SiH3])=N\O: 300.2
C=C[C@@H]([SiH3])OC#N: 156.8
N#C/C=C/OC[SiH3]: 102.1
C=C[C@@H]([SiH3])N=C=O: 46.5